Computed proton affinities of NNc1csc(Cl)c1 (gas phase, 298.15 K, machine-learned potential, ±1.9 kJ/mol):

ion formed: atom | proton affinity (kJ/mol)
N[NH2+]c1csc(Cl)c1: N | 867.0
[NH3+]Nc1csc(Cl)c1: N | 860.1